Conformers, calculated (gas phase, atoms numbered as in the SMILES, hydrogens last, machine-learned potential, ±0.4 kJ/mol):

**CC(=O)OCSC(=O)CC1CCC1**

{"conformer": "1", "shape": "C1-C2-O4-C5 -180°; C2-O4-C5-S6 76°; O4-C5-S6-C7 92°; C5-S6-C7-O8 4°; S6-C7-C9-C10 -161°", "delta_e_kj_per_mol": 0.00}
{"conformer": "2", "shape": "C1-C2-O4-C5 -177°; C2-O4-C5-S6 176°; O4-C5-S6-C7 -83°; C5-S6-C7-O8 -2°; S6-C7-C9-C10 -105°", "delta_e_kj_per_mol": 5.52}
{"conformer": "3", "shape": "C1-C2-O4-C5 177°; C2-O4-C5-S6 179°; O4-C5-S6-C7 82°; C5-S6-C7-O8 4°; S6-C7-C9-C10 -158°", "delta_e_kj_per_mol": 5.99}
{"conformer": "4", "shape": "C1-C2-O4-C5 -176°; C2-O4-C5-S6 -178°; O4-C5-S6-C7 -83°; C5-S6-C7-O8 -3°; S6-C7-C9-C10 161°", "delta_e_kj_per_mol": 6.11}
{"conformer": "5", "shape": "C1-C2-O4-C5 178°; C2-O4-C5-S6 -87°; O4-C5-S6-C7 179°; C5-S6-C7-O8 2°; S6-C7-C9-C10 88°", "delta_e_kj_per_mol": 13.12}

**CC(=O)OCSC(=O)CCC#N**

{"conformer": "1", "shape": "C1-C2-O4-C5 -179°; C2-O4-C5-S6 76°; O4-C5-S6-C7 90°; C5-S6-C7-O8 3°; S6-C7-C9-C10 -158°", "delta_e_kj_per_mol": 0.00}
{"conformer": "2", "shape": "C1-C2-O4-C5 176°; C2-O4-C5-S6 -179°; O4-C5-S6-C7 81°; C5-S6-C7-O8 4°; S6-C7-C9-C10 -176°", "delta_e_kj_per_mol": 5.01}
{"conformer": "3", "shape": "C1-C2-O4-C5 -177°; C2-O4-C5-S6 -177°; O4-C5-S6-C7 -82°; C5-S6-C7-O8 -3°; S6-C7-C9-C10 152°", "delta_e_kj_per_mol": 7.00}
{"conformer": "4", "shape": "C1-C2-O4-C5 180°; C2-O4-C5-S6 -86°; O4-C5-S6-C7 176°; C5-S6-C7-O8 2°; S6-C7-C9-C10 -178°", "delta_e_kj_per_mol": 11.39}

**CC(=O)OCSC(=O)COc1ccccc1**

{"conformer": "1", "shape": "C1-C2-O4-C5 172°; C2-O4-C5-S6 -74°; O4-C5-S6-C7 -82°; C5-S6-C7-O8 -9°; S6-C7-C9-O10 -29°", "delta_e_kj_per_mol": 0.00}
{"conformer": "2", "shape": "C1-C2-O4-C5 176°; C2-O4-C5-S6 -177°; O4-C5-S6-C7 81°; C5-S6-C7-O8 1°; S6-C7-C9-O10 -23°", "delta_e_kj_per_mol": 7.03}
{"conformer": "3", "shape": "C1-C2-O4-C5 -179°; C2-O4-C5-S6 -180°; O4-C5-S6-C7 -84°; C5-S6-C7-O8 -1°; S6-C7-C9-O10 -21°", "delta_e_kj_per_mol": 7.31}
{"conformer": "4", "shape": "C1-C2-O4-C5 -177°; C2-O4-C5-S6 78°; O4-C5-S6-C7 -121°; C5-S6-C7-O8 -8°; S6-C7-C9-O10 8°", "delta_e_kj_per_mol": 11.03}
{"conformer": "5", "shape": "C1-C2-O4-C5 -176°; C2-O4-C5-S6 180°; O4-C5-S6-C7 -81°; C5-S6-C7-O8 -5°; S6-C7-C9-O10 164°", "delta_e_kj_per_mol": 14.40}

**CC(=O)OCSC(=O)C[S@](C)=O**

{"conformer": "1", "shape": "C1-C2-O4-C5 -179°; C2-O4-C5-S6 76°; O4-C5-S6-C7 -117°; C5-S6-C7-O8 -13°; S6-C7-C9-S10 -82°", "delta_e_kj_per_mol": 0.00}
{"conformer": "2", "shape": "C1-C2-O4-C5 178°; C2-O4-C5-S6 -76°; O4-C5-S6-C7 -88°; C5-S6-C7-O8 0°; S6-C7-C9-S10 100°", "delta_e_kj_per_mol": 1.92}
{"conformer": "3", "shape": "C1-C2-O4-C5 -179°; C2-O4-C5-S6 76°; O4-C5-S6-C7 91°; C5-S6-C7-O8 0°; S6-C7-C9-S10 166°", "delta_e_kj_per_mol": 4.79}
{"conformer": "4", "shape": "C1-C2-O4-C5 -176°; C2-O4-C5-S6 177°; O4-C5-S6-C7 -81°; C5-S6-C7-O8 0°; S6-C7-C9-S10 96°", "delta_e_kj_per_mol": 8.16}
{"conformer": "5", "shape": "C1-C2-O4-C5 -179°; C2-O4-C5-S6 -83°; O4-C5-S6-C7 -169°; C5-S6-C7-O8 -1°; S6-C7-C9-S10 -109°", "delta_e_kj_per_mol": 13.25}

**CC(=O)SCB(O)O**

{"conformer": "1", "shape": "C1-C2-S4-C5 174°; C2-S4-C5-B6 76°; S4-C5-B6-O7 -72°; C5-B6-O7-H14 3°; C5-B6-O8-H15 -179°; hydrogen bond O7-H···O3 1.90 Å", "delta_e_kj_per_mol": 0.00}
{"conformer": "2", "shape": "C1-C2-S4-C5 -178°; C2-S4-C5-B6 -112°; S4-C5-B6-O7 -165°; C5-B6-O7-H14 -177°; C5-B6-O8-H15 -3°", "delta_e_kj_per_mol": 11.76}
{"conformer": "3", "shape": "C1-C2-S4-C5 -179°; C2-S4-C5-B6 -40°; S4-C5-B6-O7 140°; C5-B6-O7-H14 177°; C5-B6-O8-H15 -179°", "delta_e_kj_per_mol": 21.33}
{"conformer": "4", "shape": "C1-C2-S4-C5 -180°; C2-S4-C5-B6 -179°; S4-C5-B6-O7 -173°; C5-B6-O7-H14 -179°; C5-B6-O8-H15 179°", "delta_e_kj_per_mol": 31.27}

**CC(=O)SCBr**

{"conformer": "1", "shape": "C1-C2-S4-C5 -175°; C2-S4-C5-Br6 87°", "delta_e_kj_per_mol": 0.00}
{"conformer": "2", "shape": "C1-C2-S4-C5 180°; C2-S4-C5-Br6 -180°", "delta_e_kj_per_mol": 7.05}